Computed reaction energies (gas phase, 298.15 K, from a machine-learned potential, ±3 kJ/mol)

reaction	ΔH (kJ/mol)	ΔG (kJ/mol)
CCc1cnc(CC)nc1 + chlorine (ClCl) → CCc1ncc(C(C)Cl)cn1 + hydrogen chloride (Cl)	-122	-118
CCc1cnc(CC)nc1 + methane (C) → ethane (CC) + CCc1ncc(C)cn1	11	6